Proton affinities, calculated (gas phase, 298.15 K, from a machine-learned potential, ±2 kJ/mol)

c1cc2c(cn1)CCS2:

ion formed: atom; proton affinity (kJ/mol)
- c1cc2c(c[nH+]1)CCS2: N; 962
- c1cc2c(cn1)CC[SH+]2: S; 806

c1cc2c(cn1)CCSCC2:

- c1cc2c(c[nH+]1)CCSCC2: N; 951
- c1cc2c(cn1)CC[SH+]CC2: S; 840

c1cc2c(cn1)NCC1CCCCC21:

- c1cc2c(c[nH+]1)NCC1CCCCC21: N; 989
- c1cc2c(cn1)[NH2+]CC1CCCCC21: N; 909

c1cc2c(cn1)OC1CCC1CCC2:

- c1cc2c(c[nH+]1)OC1CCC1CCC2: N; 965
- c1cc2c(cn1)[OH+]C1CCC1CCC2: O; 808

c1cc2c(cn1)OCN2:

- c1cc2c(c[nH+]1)OCN2: N; 982
- c1cc2c(cn1)OC[NH2+]2: N; 845
- c1cc2c(cn1)[OH+]CN2: O; 740

c1cc2c(cn1)SCSC2:

- c1cc2c(c[nH+]1)SCSC2: N; 944
- c1cc2c(cn1)SC[SH+]C2: S; 818
- c1cc2c(cn1)[SH+]CSC2: S; 805